Tautomers, calculated (isolated molecules, 298.15 K, ±0.4 kcal/mol):

tautomer A: tautomer B; ΔH (A to B) (kcal/mol); ΔG (A to B) (kcal/mol)
N#CC(=O)C1CC1: N#CC(O)=C1CC1; 18.9; 18.8
NCC=CC(=O)CBr: NCC=CC(O)=CBr; 6.0; 6.6
CCOC(=O)C(O)CN: CCOC(O)C(=O)CN; 16.5; 15.6
CCOC(=O)C(O)CN: CCOC(O)C(O)C=N; 20.8; 20.7
CCOC(=O)C(O)CN: CCOC(O)=C(O)CN; 25.6; 25.7
CCOC(=O)C(O)CN: CCOC(O)C(O)=CN; 21.8; 21.4
C#CCCC([SiH3])=S: C#CCC=C([SiH3])S; -3.6; -4.5
CN(CO)C(=O)CC=O: CN(CO)C(O)=CC=O; 0.6; 1.7
CN(CO)C(=O)CC=O: CN(CO)C(=O)C=CO; -3.9; -3.0
CC(=O)C1CCN1: CC(O)=C1CCN1; 10.5; 10.4
CC(=O)C1CCN1: C=C(O)C1CCN1; 8.8; 9.9
CC(=O)N(S)C(=O)O: C=C(O)N(S)C(=O)O; 21.4; 21.8
OCc1c[nH]nn1: OCc1cnn[nH]1; 0.5; 0.5
OCc1c[nH]nn1: OCc1cn[nH]n1; -2.9; -2.9